Bonds broken and formed (computed, isolated molecules, 298.15 K, bond dissociation enthalpies in kcal/mol, from a machine-learned potential, ±0.6 kcal/mol)

C#CCOC(=O)c1cccc(C=C)c1 + CCl → C#CCOC(C)=O + C=Cc1cccc(Cl)c1; broken C-C in C#CCOC(=O)c1cccc(C=C)c1 108.3, C-Cl in CCl 83.6; formed C-C in C#CCOC(C)=O 94.9, C-Cl in C=Cc1cccc(Cl)c1 96.9; ΔH 191.9 - 191.8 = 0.1 kcal/mol

C#CCOC(=O)c1cccc(C=O)c1 + CCl → C#CCOC(=O)c1cccc(C)c1 + O=CCl; broken C-C in C#CCOC(=O)c1cccc(C=O)c1 98.9, C-Cl in CCl 83.6; formed C-C in C#CCOC(=O)c1cccc(C)c1 103.7, C-Cl in O=CCl 82.9; ΔH 182.5 - 186.6 = -4.1 kcal/mol